# Isomers, computed (gas phase, 298.15 K)

## C14H21N3O3S2 (±0.9 kcal/mol)

| isomer | enthalpy above the lowest of these (kcal/mol) |
| --- | --- |
| O=S(=O)(N[C@@H]1CN[C@H]2SCCCC[C@@H]12)c1cccc(NO)c1 | 26.0 |
| NC[C@@H]1[C@@H](/C=N/O)CSCC[C@@H]1S(=O)(=O)Nc1ccccc1 | 24.9 |
| N[C@@]1(CSc2ccccn2)CCC[C@H](S(N)(=O)=O)[C@@H]2OC[C@H]21 | 4.1 |
| C[C@H]([C@@H]1CCCO1)[C@@H]1SCc2cnc(S(C)(=O)=O)nc2N1C | 0.0 |

## C10H21NO (±0.2 kcal/mol)

| isomer | enthalpy above the lowest of these (kcal/mol) |
| --- | --- |
| CN(/C=C\C(C)(C)C)CCCO | 5.1 |
| CN(/C=C/C(C)(C)C)CCCO | 0.0 |

## C14H17N (±0.2 kcal/mol)

| isomer | enthalpy above the lowest of these (kcal/mol) |
| --- | --- |
| CC#CCN(C)/C=C\c1ccc(C)cc1 | 3.9 |
| CC#CCN(C)/C=C/c1ccc(C)cc1 | 0.0 |

## C6H11BrO2 (±0.19 kcal/mol)

| isomer | enthalpy above the lowest of these (kcal/mol) |
| --- | --- |
| CO[C@@H](Br)CC[C@@H]1CO1 | 0.7 |
| CO[C@@H](Br)CC[C@H]1CO1 | 0.0 |